Geometry, computed (isolated molecules, Å, at the energy minimum)

23
C12H9NO
C 0.9554 0.7608 2.8954
H 1.8080 1.8464 4.3826
H 1.4029 0.9535 -2.4950
H -0.7049 -0.5160 3.3667
C -2.2637 -1.8038 -3.2483
N 1.3079 0.9878 4.2254
H 0.5513 0.8787 4.8797
H 2.5465 1.9580 2.0873
C 0.3185 0.2084 0.2095
C 1.3920 1.0418 0.5358
C -3.1657 -2.4859 -3.6714
O -1.0795 -0.8745 -1.4105
C -1.2068 -1.0027 -2.7655
C -0.0080 -0.0682 -1.1797
C -0.2311 -0.2890 -3.3941
C 0.5459 0.3169 -2.3678
H -1.2645 -0.9906 1.0204
H -0.0955 -0.2163 -4.4581
C -0.1156 -0.0743 2.5736
H -3.9588 -3.0857 -4.0426
C -0.4295 -0.3452 1.2511
C 1.7082 1.3138 1.8556
H 1.9869 1.4862 -0.2502
SMILES: C#Cc1ccc(-c2ccc(N)cc2)o1

22
C7H12ClNO
C -0.0849 0.3937 3.5522
H -0.5689 -0.4137 -4.2481
C -0.2143 -0.5515 2.6227
H -0.6927 1.2891 3.5276
C -1.1717 -0.4942 1.4735
C 0.0994 0.5858 -2.6242
H 0.7780 -1.1715 -3.4437
H 0.6228 0.2952 4.3625
H 0.1090 -1.5113 0.0697
H 1.7339 1.4680 -1.6259
N 0.0939 -0.4412 -3.4955
H 0.4151 -1.4348 2.6779
H -1.2285 -0.6442 -0.6691
C -0.4718 -0.5876 0.1163
C 1.1271 0.5759 -1.4956
H -0.1543 1.5242 -0.1193
H -1.7521 0.4294 1.5269
H -1.8792 -1.3228 1.5562
Cl 2.2874 -0.7958 -1.5857
C 0.4355 0.6059 -0.1404
O -0.6797 1.5191 -2.6746
H 1.1958 0.6824 0.6365
SMILES: C=CCCC[C@@H](Cl)C(N)=O

20
C5H8ClF3O2S
F 1.3539 -3.8100 -0.3824
H 0.0235 -0.6328 1.5905
Cl 1.0520 0.9541 -1.5648
O -1.8540 1.1919 1.3531
H -0.7939 -0.2293 -0.7346
H 2.1036 -1.9704 1.1612
H -0.9597 2.9776 -1.5344
H -2.2598 3.3834 -0.3761
C 0.7399 -0.3557 0.8165
O 0.1185 2.6687 1.0302
H 2.1738 -1.3425 -0.4816
C -1.6918 2.5799 -0.8399
C 0.6267 -2.7218 -0.1153
C 1.5020 -1.5857 0.3397
H -2.3627 1.8723 -1.3190
F -0.0552 -2.4222 -1.2339
C -0.0228 0.3820 -0.2735
F -0.2777 -3.0619 0.8101
H 1.4503 0.3423 1.2583
S -0.8666 1.7801 0.4960
SMILES: CS(=O)(=O)[C@@H](Cl)CCC(F)(F)F

29
C11H16O2
H 1.7352 0.2533 0.0118
C -0.6062 0.8685 1.5667
H 1.6405 -0.0872 3.7447
H -2.8642 0.4212 -0.6936
H 2.5215 -1.4006 1.7386
H 0.0057 1.7352 3.3676
C -0.7794 -0.0616 -2.2417
C -0.3686 -0.0342 0.3875
H -2.7833 0.3980 -3.1917
H 2.4035 -2.5041 -1.7611
C -1.9619 0.8472 -2.6390
H 0.8370 -1.7168 2.1461
C -2.1753 1.1412 -1.1384
H -2.4693 2.1470 -0.8461
H -1.0296 -0.9058 0.4595
H -0.0531 1.5716 -1.0021
C 1.2302 -1.7312 -0.5344
H -1.5253 1.4433 1.5504
H 0.1054 -0.0652 -2.8758
C 1.5179 0.2464 2.7129
C 1.5271 -0.9543 1.7787
C 1.0756 -0.5395 0.3719
C -0.7123 0.7046 -0.8972
O 2.3695 -1.6801 -1.2578
H 2.3725 0.8959 2.5007
C 0.2423 1.0254 2.5845
H -1.6189 1.7353 -3.1674
O 0.4737 -2.6663 -0.5950
H -1.1105 -1.0872 -2.0805
SMILES: O=C(O)[C@@H]1CCC=C[C@H]1C1CCC1

36
C15H15N5O
H -4.4558 0.8503 -3.5398
C 1.6279 2.8566 0.9738
N -0.9050 1.2819 -0.5257
N -2.4304 -0.7450 -3.1269
C -0.8136 1.1269 0.7374
H 1.8477 2.2958 0.0682
H -3.1114 1.3176 -4.5944
C -3.6304 1.5457 -3.6670
H 1.8573 -4.8778 0.3779
N 2.0798 -4.0969 0.9643
C 0.2092 3.4617 0.9299
H 3.3937 -5.0496 2.3536
H 2.4612 3.5129 1.2103
C -1.2485 0.1561 -1.2730
C 1.5919 -2.8365 0.7893
N -0.9581 -2.0679 -1.7987
C -0.3215 2.2028 1.6392
C -1.7968 -1.8888 -2.7932
C -2.1603 0.2799 -2.3628
H -1.9993 -2.7542 -3.4076
H -1.0305 2.3354 2.4568
O -2.7288 1.4602 -2.5576
C 2.9586 -2.8780 2.5921
C 1.1545 1.8990 2.0986
C 1.5876 0.5145 2.0805
H 1.3205 2.3500 3.0765
H 3.5216 -2.5726 3.4559
C 1.8485 -0.6617 1.9613
H 0.9120 -2.5845 -0.0058
H -1.0608 0.1709 1.2044
H 0.1192 4.3353 1.5726
H -3.9837 2.5698 -3.6638
C 2.1206 -2.0448 1.7899
N -0.6754 -0.9996 -1.0222
H -0.2122 3.6717 -0.0483
C 2.9107 -4.1373 2.0546
SMILES: COc1ncnnc1/N=C/[C@@H]1CC[C@@H]1C#Cc1cc[nH]c1